# Deprotonation enthalpies (computed, gas phase, 298.15 K, ±2 kJ/mol)

## CC(=O)Oc1cccnc1

ion formed	atom	deprotonation enthalpy (kJ/mol)
[CH2-]C(=O)Oc1cccnc1	C	1495

## CC(=O)NC1CCCC(S)CC1(C)F

ion formed	atom	deprotonation enthalpy (kJ/mol)
CC(=O)NC1CCCC([S-])CC1(C)F	S	1451
CC(=O)[N-]C1CCCC(S)CC1(C)F	N	1464
[CH2-]C(=O)NC1CCCC(S)CC1(C)F	C	1548